# Bond strengths (computed, gas phase, 298.15 K, ±0.5 kcal/mol)

## NC1CCCCC(Br)C1

bond	radicals formed	bond dissociation enthalpy (kcal/mol)
C-N	[NH2] + BrC1C[CH]CCCC1	83.7
C-Br	NC1C[CH]CCCC1 + [Br]	68.9
N-H	[NH]C1CCCCC(Br)C1 + [H]	101.0
C-H	N[C]1CCCCC(Br)C1 + [H]	89.3
C-H	NC1[CH]CCCC(Br)C1 + [H]	97.5
C-H	NC1C[CH]CCC(Br)C1 + [H]	96.7
C-H	NC1CC[CH]CC(Br)C1 + [H]	96.2
C-H	NC1CCC[CH]C(Br)C1 + [H]	93.6
C-H	NC1CCCC[C](Br)C1 + [H]	94.5
C-H	NC1[CH]C(Br)CCCC1 + [H]	93.4

## NC1CCCCCC1

bond	radicals formed	bond dissociation enthalpy (kcal/mol)
C-N	[NH2] + [CH]1CCCCCC1	83.8
N-H	[NH]C1CCCCCC1 + [H]	100.2
C-H	N[C]1CCCCCC1 + [H]	89.5
C-H	NC1[CH]CCCCC1 + [H]	97.2
C-H	NC1C[CH]CCCC1 + [H]	95.9
C-H	NC1CC[CH]CCC1 + [H]	96.1

## NC1CCCCCS1

bond	radicals formed	bond dissociation enthalpy (kcal/mol)
C-N	[NH2] + [CH]1CCCCCS1	79.6
N-H	[NH]C1CCCCCS1 + [H]	100.3
C-H	N[C]1CCCCCS1 + [H]	88.2
C-H	NC1[CH]CCCCS1 + [H]	96.1
C-H	NC1C[CH]CCCS1 + [H]	96.5
C-H	NC1CC[CH]CCS1 + [H]	97.0
C-H	NC1CCC[CH]CS1 + [H]	96.4
C-H	NC1CCCC[CH]S1 + [H]	93.6

## NC1CCCCNC1

bond	radicals formed	bond dissociation enthalpy (kcal/mol)
C-N	[NH2] + [CH]1CCCCNC1	84.7
N-H	[NH]C1CCCCNC1 + [H]	100.1
C-H	N[C]1CCCCNC1 + [H]	90.1
C-H	NC1[CH]CCCNC1 + [H]	96.7
C-H	NC1C[CH]CCNC1 + [H]	98.0
C-H	NC1CC[CH]CNC1 + [H]	96.6
C-H	NC1CCC[CH]NC1 + [H]	90.3
N-H	NC1CCCC[N]C1 + [H]	94.6
C-H	NC1[CH]NCCCC1 + [H]	91.4

## NC1CCCCS1

bond	radicals formed	bond dissociation enthalpy (kcal/mol)
C-N	[NH2] + [CH]1CCCCS1	81.7
N-H	[NH]C1CCCCS1 + [H]	100.0
C-H	N[C]1CCCCS1 + [H]	90.0
C-H	NC1[CH]CCCS1 + [H]	98.7
C-H	NC1C[CH]CCS1 + [H]	99.0
C-H	NC1CC[CH]CS1 + [H]	98.4
C-H	NC1CCC[CH]S1 + [H]	93.8